## Isomers (computed, gas phase, 298.15 K)

### C14H13NOS (±1.1 kJ/mol)

isomer,enthalpy above the lowest of these (kJ/mol)
CC(=O)N/C=C\c1cccc(-c2cccs2)c1,0
CC(=O)N/C=C/c1cccc(-c2cccs2)c1,1

### C15H27NO2Si (±1.2 kJ/mol)

isomer,enthalpy above the lowest of these (kJ/mol)
C=C([C@H]1CCC[C@H]1C(=O)O[C@@]1(C)CCN1)[Si](C)(C)C,2
C=C([C@H]1CCC[C@H]1C(=O)O[C@]1(C)CCN1)[Si](C)(C)C,5
C=C([C@H]1CCC[C@@H]1C(=O)O[C@]1(C)CCN1)[Si](C)(C)C,0
C=C([C@H]1CCC[C@@H]1C(=O)O[C@@]1(C)CCN1)[Si](C)(C)C,3

### C12H15N5O3 (±1.3 kJ/mol)

isomer,enthalpy above the lowest of these (kJ/mol)
O/N=C/N1CNCC[C@H]1[C@@H](O)c1ccc2conc2n1,14
O/N=C\N1CNCC[C@H]1[C@H](O)c1ccc2conc2n1,18
O/N=C/N1CNCC[C@H]1[C@H](O)c1ccc2conc2n1,0
O/N=C\N1CNCC[C@H]1[C@@H](O)c1ccc2conc2n1,16

### C8H15N5O2Si (±3 kJ/mol)

isomer,enthalpy above the lowest of these (kJ/mol)
CC(=O)NC[Si](C)(C)n1nnnc1C(C)=O,0
Cn1nnc(C#N)c1OCN(O)[Si](C)(C)C,267

### C7H11NS (±1.7 kJ/mol)

isomer,enthalpy above the lowest of these (kJ/mol)
N#C[C@@H]1CC[C@H](S)CC1,0
N#C[C@H]1CCC[C@H](S)C1,2

### C15H24N4O2S (±1.3 kJ/mol)

isomer,enthalpy above the lowest of these (kJ/mol)
CC(=O)N[C@H]1CC[C@H]2[C@@H](C1)OSCC[C@H]2N(C)c1cnc[nH]1,4
CC(=O)N[C@H]1CC[C@H]2[C@@H](C1)OSCC[C@@H]2N(C)c1cnc[nH]1,8
CC(=O)N[C@H]1CC[C@H]2[C@@H](N(C)c3cnc[nH]3)CCSO[C@H]2C1,10
CC(=O)N[C@H]1CC[C@H]2[C@H](C1)OSCC[C@H]2N(C)c1cnc[nH]1,0

### C15H13Cl (±1.1 kJ/mol)

isomer,enthalpy above the lowest of these (kJ/mol)
Cc1cccc(/C=C\c2ccc(Cl)cc2)c1,12
Cc1cccc(/C=C/c2ccc(Cl)cc2)c1,0

### C8H10N4O3 (±1 kJ/mol)

isomer,enthalpy above the lowest of these (kJ/mol)
COC(=O)O[C@H]1Cc2ncnnc2[C@@H]1N,0
COC(=O)O[C@H]1Cc2ncnnc2[C@H]1N,2